## Tautomeric equilibria (calculated, gas phase, 298.15 K, from a machine-learned potential, ±1.9 kJ/mol)

{"tautomer_a": "O=c1cc(O)[nH]c(=O)[nH]1", "tautomer_b": "O=C1N=C(O)CC(O)=N1", "delta_h_a_to_b_kj_per_mol": 83, "delta_g_a_to_b_kj_per_mol": 84, "b_at_equilibrium": "<1"}
{"tautomer_a": "O=c1cc(O)[nH]c(=O)[nH]1", "tautomer_b": "O=C1CC(O)=NC(=O)N1", "delta_h_a_to_b_kj_per_mol": 17, "delta_g_a_to_b_kj_per_mol": 16, "b_at_equilibrium": "<1"}
{"tautomer_a": "O=c1cc(O)[nH]c(=O)[nH]1", "tautomer_b": "O=C1CC(=O)NC(=O)N1", "delta_h_a_to_b_kj_per_mol": -39, "delta_g_a_to_b_kj_per_mol": -40, "b_at_equilibrium": ">99"}
{"tautomer_a": "O=c1cc(O)[nH]c(=O)[nH]1", "tautomer_b": "O=c1cc(O)[nH]c(O)n1", "delta_h_a_to_b_kj_per_mol": 76, "delta_g_a_to_b_kj_per_mol": 75, "b_at_equilibrium": "<1"}
{"tautomer_a": "O=c1cc([N+](=O)[O-])[nH]c(=O)[nH]1", "tautomer_b": "O=c1cc([N+](=O)[O-])[nH]c(O)n1", "delta_h_a_to_b_kj_per_mol": 68, "delta_g_a_to_b_kj_per_mol": 68, "b_at_equilibrium": "<1"}
{"tautomer_a": "O=c1cc([N+](=O)[O-])[nH]c(=O)[nH]1", "tautomer_b": "O=[N+]([O-])c1cc(O)nc(O)n1", "delta_h_a_to_b_kj_per_mol": 39, "delta_g_a_to_b_kj_per_mol": 41, "b_at_equilibrium": "<1"}
{"tautomer_a": "O=c1cc([N+](=O)[O-])[nH]c(=O)[nH]1", "tautomer_b": "O=C1CC([N+](=O)[O-])=NC(=O)N1", "delta_h_a_to_b_kj_per_mol": 67, "delta_g_a_to_b_kj_per_mol": 64, "b_at_equilibrium": "<1"}
{"tautomer_a": "O=c1cc([N+](=O)[O-])[nH]c(=O)[nH]1", "tautomer_b": "O=c1nc(O)cc([N+](=O)[O-])[nH]1", "delta_h_a_to_b_kj_per_mol": 47, "delta_g_a_to_b_kj_per_mol": 47, "b_at_equilibrium": "<1"}
{"tautomer_a": "C#CCc1cc[nH]c(=O)c1", "tautomer_b": "C#CCc1ccnc(O)c1", "delta_h_a_to_b_kj_per_mol": 2, "delta_g_a_to_b_kj_per_mol": 2, "b_at_equilibrium": 31}
{"tautomer_a": "C#Cc1cc[nH]c(=O)c1", "tautomer_b": "C#Cc1ccnc(O)c1", "delta_h_a_to_b_kj_per_mol": -4, "delta_g_a_to_b_kj_per_mol": -3, "b_at_equilibrium": 79}
{"tautomer_a": "C=C(C)c1cc[nH]c(=O)c1", "tautomer_b": "C=C(C)c1ccnc(O)c1", "delta_h_a_to_b_kj_per_mol": -1, "delta_g_a_to_b_kj_per_mol": -1, "b_at_equilibrium": 60}
{"tautomer_a": "C=CCc1cc[nH]c(=O)c1", "tautomer_b": "C=CCc1ccnc(O)c1", "delta_h_a_to_b_kj_per_mol": -1, "delta_g_a_to_b_kj_per_mol": -1, "b_at_equilibrium": 57}